## Conformers of CC(=O)N[C@@H]1c2nnncc2C[C@H]1B(O)O (calculated, isolated molecules, atoms numbered as in the SMILES, hydrogens last, machine-learned potential, ±0.1 kcal/mol)

| conformer | shape | ΔE (kcal/mol) |
| --- | --- | --- |
| 1 | C1-C2-N4-C5 169°; C2-N4-C5-C6 -152°; C12-C13-B14-O15 -38°; C13-B14-O15-H26 -179°; C13-B14-O16-H27 3°; hydrogen bond O16-H···O3 1.71 Å | 0.00 |
| 2 | C1-C2-N4-C5 175°; C2-N4-C5-C6 178°; C12-C13-B14-O15 63°; C13-B14-O15-H26 177°; C13-B14-O16-H27 -178° | 6.10 |
| 3 | C1-C2-N4-C5 -170°; C2-N4-C5-C6 56°; C12-C13-B14-O15 -32°; C13-B14-O15-H26 -177°; C13-B14-O16-H27 177° | 10.01 |
| 4 | C1-C2-N4-C5 -175°; C2-N4-C5-C6 50°; C12-C13-B14-O15 132°; C13-B14-O15-H26 180°; C13-B14-O16-H27 -179° | 10.71 |